## Bonds broken and formed (computed, isolated molecules, 298.15 K, bond dissociation enthalpies in kcal/mol, from a machine-learned potential, ±0.6 kcal/mol)

CC(=O)NCOc1cccc(C=O)c1 + hydrogen chloride, Cl → O=Cc1cccc(OCNC(=O)CCl)c1 + hydrogen, [H][H]: ΔH 17.8 kcal/mol
  broken: C-H in CC(=O)NCOc1cccc(C=O)c1 98.6, Cl-H in hydrogen chloride, Cl 103.0
  formed: C-Cl in O=Cc1cccc(OCNC(=O)CCl)c1 79.7, H-H in hydrogen, [H][H] 104.1